Reaction enthalpies from bond strengths, calculated (isolated molecules, 298.15 K, bond dissociation enthalpies in kJ/mol, ±1.9 kJ/mol):

N#CCOCC=O + S -> N#CCS + O=CCO
Broken: C-O in N#CCOCC=O 314.1, S-H in S 380.5
Formed: C-S in N#CCS 269.4, O-H in O=CCO 454.2
ΔH = 694.6 - 723.6 = -29.0 kJ/mol